# Geometry of C1C[C@H]2NCN[C@H]3[C@@H](CC4CC4)CO[C@@]23C1, C13H22N2O (computed, isolated molecules, Å, at the energy minimum)

38
C1C[C@H]2NCN[C@H]3[C@@H](CC4CC4)CO[C@@]23C1
H 0.233 -3.333 0.619
H 1.015 0.290 -0.943
H 3.286 -3.278 1.216
H -2.148 -0.076 -1.934
H -0.956 1.118 -2.445
C 3.250 -3.143 0.145
O -1.866 0.172 0.637
N -0.353 2.573 1.347
H 3.099 -0.932 0.345
H -2.278 -1.834 0.307
C -0.921 2.309 0.044
C 3.148 -1.734 -0.376
H -0.973 2.185 2.051
H 0.445 -0.000 1.897
C -2.328 2.807 -0.245
C 0.315 0.094 -0.129
H 1.359 2.045 2.415
N 0.946 0.461 1.146
C -1.006 0.830 -0.310
C -0.175 -1.354 -0.093
H -2.366 3.885 -0.383
H -1.339 -1.466 1.758
C -2.730 2.017 -1.516
H 1.145 -2.082 1.444
C -1.688 0.875 -1.672
H -0.239 2.753 -0.692
H 1.598 2.378 0.698
H 3.830 -3.853 -0.423
C -1.481 -1.205 0.705
H -2.731 2.660 -2.396
H -0.424 -1.629 -1.122
H -2.979 2.546 0.589
C 0.781 -2.398 0.464
H 3.663 -1.503 -1.296
C 0.938 1.895 1.423
H 1.705 -3.035 -1.421
H -3.733 1.610 -1.414
C 1.958 -2.650 -0.440

Rotational constants (GHz): 1.078, 0.354, 0.316